Calculated geometry and vibrations (gas phase, Å, at the energy minimum):

**CO/C=C\CN, C4H9NO**

Frequencies (harmonic, cm-1): 30, 52, 168, 187, 255, 320, 369, 527, 679, 758, 859, 914, 939, 966, 1067, 1137, 1160, 1178, 1185, 1223, 1289, 1328, 1394, 1449, 1490, 1505, 1515, 1519, 1655, 1727, 3020, 3027, 3065, 3087, 3152, 3158, 3200, 3497, 3585
Zero-point energy: 82.4 kcal/mol
Entropy at 298.15 K (vibrations below 60 cm^-1 counted as 60): 360.5 J/(mol K)
Rotational constants (GHz): 10.371, 1.593, 1.497

15
C4H9NO
C 2.081 -1.610 -0.456
O 1.190 -0.509 -0.462
C 0.626 -0.256 0.751
C -0.392 0.591 0.907
C -1.066 1.324 -0.205
N -2.509 1.057 -0.166
H 2.474 -1.701 -1.462
H 1.563 -2.531 -0.184
H 2.905 -1.440 0.241
H 1.073 -0.775 1.592
H -0.768 0.741 1.909
H -0.592 1.058 -1.152
H -0.934 2.399 -0.064
H -2.978 1.576 -0.896
H -2.673 0.076 -0.354

**CO/C=C/Cc1ccccc1, C10H12O**

Frequencies (harmonic, cm-1): 19, 57, 65, 180, 209, 265, 285, 314, 332, 406, 411, 485, 590, 626, 644, 710, 760, 798, 838, 859, 908, 928, 963, 988, 992, 1004, 1019, 1050, 1098, 1110, 1171, 1180, 1185, 1198, 1228, 1230, 1256, 1298, 1327, 1346, 1368, 1380, 1477, 1480, 1490, 1502, 1517, 1532, 1633, 1653, 1708, 3021, 3027, 3070, 3087, 3159, 3170, 3174, 3186, 3189, 3191, 3194, 3206
Zero-point energy: 122.6 kcal/mol
Entropy at 298.15 K (vibrations below 60 cm^-1 counted as 60): 423.5 J/(mol K)
Rotational constants (GHz): 2.785, 0.482, 0.453

23
C10H12O
C -0.519 -3.712 1.015
O -1.004 -3.476 -0.292
C -1.234 -2.178 -0.603
C -1.066 -1.105 0.174
C -1.363 0.279 -0.323
C -0.159 1.191 -0.273
C 1.017 0.846 -0.941
C 2.124 1.683 -0.907
C 2.075 2.880 -0.197
C 0.912 3.230 0.476
C -0.197 2.389 0.435
H -1.235 -3.365 1.763
H 0.435 -3.206 1.172
H -0.386 -4.784 1.104
H -1.598 -2.090 -1.618
H -0.694 -1.196 1.185
H -1.733 0.219 -1.349
H -2.162 0.728 0.272
H 1.062 -0.090 -1.483
H 3.027 1.403 -1.433
H 2.937 3.531 -0.169
H 0.866 4.155 1.033
H -1.102 2.667 0.960